**Proton affinities, calculated (gas phase, 298.15 K, machine-learned potential, ±0.5 kcal/mol)**

COC(=O)c1nnco1:

ion formed: atom; proton affinity (kcal/mol)
COC(=O)c1[nH+]nco1: N; 203.9
COC(=O)c1n[nH+]co1: N; 200.7
COC(=[OH+])c1nnco1: O; 190.5
C[OH+]C(=O)c1nnco1: O; 172.7

COC(=O)c1nnno1:

COC(=O)c1[nH+]nno1: N; 189.5
COC(=[OH+])c1nnno1: O; 180.3
COC(=O)c1n[nH+]no1: N; 178.9
COC(=O)c1nn[nH+]o1: N; 168.2
C[OH+]C(=O)c1nnno1: O; 162.4

COC(=O)c1nnon1:

COC(=[OH+])c1nnon1: O; 183.4
COC(=O)c1non[nH+]1: N; 179.4
COC(=O)c1nno[nH+]1: N; 174.3
COC(=O)c1n[nH+]on1: N; 165.9
C[OH+]C(=O)c1nnon1: O; 163.6

COC(=O)n1cccn1:

COC(=O)n1ccc[nH+]1: N; 216.2
COC(=[OH+])n1cccn1: O; 202.8
C[OH+]C(=O)n1cccn1: O; 183.7